**Bonds broken and formed (calculated, isolated molecules, 298.15 K, bond dissociation enthalpies in kJ/mol, machine-learned potential, ±1.9 kJ/mol)**

C1CC(C2CS2)C1 + S (hydrogen sulfide) → SC1CS1 + C1CCC1 (cyclobutane); broken C-C in C1CC(C2CS2)C1 393.1, S-H in S (hydrogen sulfide) 380.5; formed C-S in SC1CS1 314.7, C-H in C1CCC1 (cyclobutane) 417.6; ΔH 773.6 - 732.3 = 41.3 kJ/mol